**Bond dissociation enthalpies, computed (gas phase, 298.15 K, ±0.02 eV)**

O=C(CCO)NCS

bond: radicals formed, bond dissociation enthalpy (eV)
- C-C: O=[C]NCS + [CH2]CO, 3.980
- C-C: [CH2]C(=O)NCS + [CH2]O, 3.714
- C-O: [CH2]CC(=O)NCS + [OH], 4.193
- C-N: O=[C]CCO + [NH]CS, 4.252
- C-N: [NH]C(=O)CCO + [CH2]S, 3.965
- C-S: [CH2]NC(=O)CCO + [SH], 2.993
- C-H: O=C([CH]CO)NCS + [H], 4.162
- C-H: O=C(C[CH]O)NCS + [H], 4.083
- O-H: [O]CCC(=O)NCS + [H], 4.634
- N-H: O=C(CCO)[N]CS + [H], 4.694
- C-H: O=C(CCO)N[CH]S + [H], 4.000
- S-H: O=C(CCO)NC[S] + [H], 3.837

O=C(CCl)NCBr

- C-C: O=[C]NCBr + [CH2]Cl, 3.752
- C-Cl: [CH2]C(=O)NCBr + [Cl], 3.439
- C-N: O=[C]CCl + [NH]CBr, 4.244
- C-N: [NH]C(=O)CCl + [CH2]Br, 4.263
- C-Br: [CH2]NC(=O)CCl + [Br], 2.765
- C-H: O=C([CH]Cl)NCBr + [H], 4.021
- N-H: O=C(CCl)[N]CBr + [H], 4.856
- C-H: O=C(CCl)N[CH]Br + [H], 4.156

O=C(CCl)NCCO

- C-C: O=[C]NCCO + [CH2]Cl, 3.745
- C-Cl: [CH2]C(=O)NCCO + [Cl], 3.475
- C-N: O=[C]CCl + [NH]CCO, 4.286
- C-N: [NH]C(=O)CCl + [CH2]CO, 4.385
- C-C: [CH2]NC(=O)CCl + [CH2]O, 3.561
- C-O: [CH2]CNC(=O)CCl + [OH], 4.179
- C-H: O=C([CH]Cl)NCCO + [H], 4.046
- N-H: O=C(CCl)[N]CCO + [H], 4.780
- C-H: O=C(CCl)N[CH]CO + [H], 4.070
- C-H: O=C(CCl)NC[CH]O + [H], 4.019
- O-H: [O]CCNC(=O)CCl + [H], 4.602